## Isomers, computed (gas phase, 298.15 K, ±0.013 eV)

### C18H20Cl2FN2P

isomer: relative enthalpy (eV)
C[P@](CNCc1cccc2c1[C@H](F)CCC2)c1ccc(Cl)nc1Cl: 0.009
C[P@](CNCc1cccc2c1[C@@H](F)CCC2)c1ccc(Cl)nc1Cl: 0.000

### C14H23BrN4OS

CC(C)NN[C@H]1C[C@@H](Br)CC[C@@H](C(=O)Cc2cscn2)N1: 0.232
CC(C)NN[C@H]1C[C@@H](Br)CC[C@H](C(=O)Cc2cscn2)N1: 0.170
CC(C)NN[C@H]1C[C@H](Br)CC[C@@H](C(=O)Cc2cscn2)N1: 0.102
CC(C)NN[C@H]1C[C@H](Br)CC[C@H](C(=O)Cc2cscn2)N1: 0.000

### C8H16BN3O3

C#C[C@H]1CC[C@H](B(O)O)[C@@H](NO)[C@H]1NN: 0.148
C#C[C@H]1CC[C@H](B(O)O)[C@H](NO)[C@@H]1NN: 0.087
C#C[C@H]1CC[C@@H](B(O)O)[C@H](NO)[C@H]1NN: 0.041
C#C[C@H]1CC[C@H](B(O)O)[C@@H](NO)[C@@H]1NN: 0.000